Computed conformers (isolated molecules, atoms numbered as in the SMILES, hydrogens last, machine-learned potential, ±0.1 kcal/mol):

C#CC/C=C/c1cccc(C=C)c1

conformer,shape,relative energy (kcal/mol)
1,C2-C3-C4-C5 0°; C4-C5-C6-C7 14°; C9-C10-C11-C12 176°,0.00
2,C2-C3-C4-C5 0°; C4-C5-C6-C7 -164°; C9-C10-C11-C12 5°,0.01
3,C2-C3-C4-C5 0°; C4-C5-C6-C7 -15°; C9-C10-C11-C12 5°,0.05
4,C2-C3-C4-C5 0°; C4-C5-C6-C7 -160°; C9-C10-C11-C12 -177°,0.13
5,C2-C3-C4-C5 126°; C4-C5-C6-C7 -162°; C9-C10-C11-C12 175°,0.67

C#CC/C=C\c1cccc(C=C)c1

conformer,shape,relative energy (kcal/mol)
1,C2-C3-C4-C5 -102°; C4-C5-C6-C7 -141°; C9-C10-C11-C12 174°,0.00
2,C2-C3-C4-C5 -103°; C4-C5-C6-C7 -142°; C9-C10-C11-C12 5°,0.47
3,C2-C3-C4-C5 103°; C4-C5-C6-C7 -40°; C9-C10-C11-C12 6°,0.64
4,C2-C3-C4-C5 -105°; C4-C5-C6-C7 41°; C9-C10-C11-C12 -179°,0.69

C#CC/C=C\c1cccc(CC(=O)O)c1

conformer,shape,relative energy (kcal/mol)
1,C2-C3-C4-C5 -102°; C4-C5-C6-C7 -143°; C9-C10-C11-C12 113°; C10-C11-C12-O13 9°; C11-C12-O14-H26 -178°,0.00
2,C2-C3-C4-C5 -104°; C4-C5-C6-C7 41°; C9-C10-C11-C12 -93°; C10-C11-C12-O13 -98°; C11-C12-O14-H26 -177°,0.77
3,C2-C3-C4-C5 -101°; C4-C5-C6-C7 -143°; C9-C10-C11-C12 -72°; C10-C11-C12-O13 8°; C11-C12-O14-H26 -179°,0.88
4,C2-C3-C4-C5 -103°; C4-C5-C6-C7 40°; C9-C10-C11-C12 103°; C10-C11-C12-O13 7°; C11-C12-O14-H26 -179°,1.14

C#CC/C=C/c1cccc(CN)c1

conformer,shape,relative energy (kcal/mol)
1,C2-C3-C4-C5 0°; C4-C5-C6-C7 -176°; C9-C10-C11-N12 -147°; C10-C11-N12-H24 -176°,0.00
2,C2-C3-C4-C5 0°; C4-C5-C6-C7 -15°; C9-C10-C11-N12 86°; C10-C11-N12-H24 57°,0.11
3,C2-C3-C4-C5 0°; C4-C5-C6-C7 -175°; C9-C10-C11-N12 90°; C10-C11-N12-H24 58°,0.13
4,C2-C3-C4-C5 1°; C4-C5-C6-C7 169°; C9-C10-C11-N12 -45°; C10-C11-N12-H24 -65°,0.17
5,C2-C3-C4-C5 -124°; C4-C5-C6-C7 -176°; C9-C10-C11-N12 -89°; C10-C11-N12-H24 58°,0.69